Calculated positions (Å) and forces (eV/Å, ±0.009), distorted molecules. Atoms in the order of the SMILES, hydrogens last

## C[S@](=O)[C@@H](N)Cc1ccc(F)cc1

Energy above the relaxed shape: 0.521 eV

{"atoms": ["C", "S", "O", "C", "N", "C", "C", "C", "C", "C", "F", "C", "C", "H", "H", "H", "H", "H", "H", "H", "H", "H", "H", "H", "H"],
 "positions": [[2.724, 0.678, -1.783], [1.063, 0.032, -1.59], [0.373, 0.236, -2.895], [0.395, 1.406, -0.53], [0.357, 2.658, -1.228], [-1.024, 0.999, -0.132], [-1.086, -0.262, 0.685], [-1.436, -1.479, 0.103], [-1.462, -2.651, 0.85], [-1.129, -2.586, 2.19], [-1.152, -3.713, 2.921], [-0.78, -1.399, 2.807], [-0.761, -0.239, 2.041], [3.216, 0.708, -0.811], [3.252, -0.007, -2.442], [2.681, 1.664, -2.241], [1.04, 1.468, 0.348], [1.278, 3.055, -1.349], [-0.043, 2.512, -2.15], [-1.61, 0.888, -1.047], [-1.527, 2.006, 0.533], [-1.685, -1.514, -0.95], [-1.732, -3.6, 0.409], [-0.536, -1.391, 3.858], [-0.498, 0.701, 2.511]],
 "forces": [[0.022, 0.037, 0.006], [-0.031, -0.047, -0.006], [-0.007, -0.002, -0.015], [-0.132, 0.203, 0.16], [0.05, 0.008, -0.014], [-1.236, 2.493, 1.757], [-0.049, 0.184, 0.07], [-0.014, 0.033, -0.045], [0.005, -0.029, 0.016], [-0.012, -0.02, -0.018], [-0.002, 0.007, -0.003], [0.013, 0.004, -0.02], [0.032, 0.003, 0.052], [-0.003, 0.001, 0.002], [-0.015, -0.007, 0.0], [0.0, -0.013, 0.003], [0.004, -0.007, -0.007], [-0.002, -0.01, -0.008], [-0.008, 0.006, -0.013], [-0.081, 0.148, 0.1], [1.486, -2.991, -2.019], [-0.005, -0.002, 0.005], [0.005, 0.016, 0.008], [0.001, -0.001, 0.009], [-0.02, -0.013, -0.021]]}

## CC(C)[C@@H]1CC[C@H](F)CC1

Energy above the relaxed shape: 0.962 eV

{"atoms": ["C", "C", "C", "C", "C", "C", "C", "F", "C", "C", "H", "H", "H", "H", "H", "H", "H", "H", "H", "H", "H", "H", "H", "H", "H", "H", "H"],
 "positions": [[-2.18, -1.173, -1.179], [-1.618, -0.52, 0.08], [-1.993, -1.37, 1.292], [-0.102, -0.289, -0.017], [0.458, 0.361, 1.251], [1.958, 0.624, 1.16], [2.313, 1.446, -0.058], [1.751, 2.722, 0.094], [1.766, 0.832, -1.326], [0.267, 0.567, -1.23], [-1.668, -2.117, -1.381], [-2.079, -0.54, -2.058], [-3.24, -1.394, -1.052], [-2.087, 0.464, 0.195], [-1.757, -0.881, 2.234], [-3.061, -1.582, 1.29], [-1.465, -2.326, 1.265], [0.374, -1.273, -0.135], [0.266, -0.266, 2.12], [-0.219, 1.592, 1.467], [2.498, -0.324, 1.09], [2.314, 1.134, 2.055], [3.391, 1.598, -0.128], [2.301, -0.106, -1.499], [1.986, 1.491, -2.168], [-0.262, 1.523, -1.159], [-0.062, 0.088, -2.152]],
 "forces": [[0.021, -0.034, -0.019], [-0.046, 0.002, 0.012], [0.02, 0.005, -0.016], [-0.19, 0.417, 0.106], [-1.552, 2.869, 0.435], [-0.226, 0.332, 0.037], [-0.005, 0.085, 0.006], [0.069, -0.035, -0.031], [-0.008, 0.011, -0.006], [0.002, 0.001, -0.073], [-0.005, 0.004, -0.002], [-0.001, -0.001, 0.0], [-0.007, 0.005, 0.001], [0.034, -0.014, -0.001], [0.006, 0.017, 0.005], [-0.01, -0.001, 0.003], [0.004, -0.019, -0.003], [0.057, -0.01, 0.073], [-0.16, 0.268, 0.056], [2.043, -3.762, -0.642], [-0.046, -0.073, 0.0], [0.0, -0.011, 0.0], [-0.01, -0.014, 0.0], [0.0, -0.005, -0.002], [-0.002, -0.009, 0.01], [0.003, -0.027, 0.025], [0.009, 0.003, 0.022]]}